Acidities (calculated, gas phase, 298.15 K, machine-learned potential, ±0.6 kcal/mol)

N#Cc1ccc(CC(N)(O)C(F)F)cc1:

ion formed,atom,deprotonation enthalpy (kcal/mol)
N#Cc1ccc(CC(N)([O-])C(F)F)cc1,O,347.3
N#Cc1ccc(CC([NH-])(O)C(F)F)cc1,N,361.0

CC(=O)Oc1ccnc(C(N)=O)c1:

ion formed,atom,deprotonation enthalpy (kcal/mol)
[CH2-]C(=O)Oc1ccnc(C(N)=O)c1,C,351.8
CC(=O)Oc1ccnc(C([NH-])=O)c1,N,359.4